Conformers, calculated (gas phase, atoms numbered as in the SMILES, hydrogens last, machine-learned potential, ±0.004 eV):

**C#CC[C@H]1C(=O)OC[C@H]1[N+](=O)[O-]**

| conformer | shape | ΔE (eV) |
| --- | --- | --- |
| 1 | C2-C3-C4-C5 179°; C8-C9-N10-O11 -112° | 0.000 |
| 2 | C2-C3-C4-C5 -64°; C8-C9-N10-O11 -19° | 0.066 |
| 3 | C2-C3-C4-C5 76°; C8-C9-N10-O11 43° | 0.111 |
| 4 | C2-C3-C4-C5 -54°; C8-C9-N10-O11 -163° | 0.121 |
| 5 | C2-C3-C4-C5 170°; C8-C9-N10-O11 39° | 0.124 |

**C#CC[C@H]1C(=O)OC[C@@H]1[N+](=O)[O-]**

| conformer | shape | ΔE (eV) |
| --- | --- | --- |
| 1 | C2-C3-C4-C5 -68°; C8-C9-N10-O11 -139° | 0.000 |
| 2 | C2-C3-C4-C5 -66°; C8-C9-N10-O11 -64° | 0.017 |
| 3 | C2-C3-C4-C5 -178°; C8-C9-N10-O11 -72° | 0.023 |
| 4 | C2-C3-C4-C5 76°; C8-C9-N10-O11 -54° | 0.143 |
| 5 | C2-C3-C4-C5 66°; C8-C9-N10-O11 91° | 0.184 |

**C#CC[C@H]1C(=O)OC[C@H]1c1ccc(OC)cc1**

| conformer | shape | ΔE (eV) |
| --- | --- | --- |
| 1 | C2-C3-C4-C5 172°; C8-C9-C10-C11 -148°; C12-C13-O14-C15 -179° | 0.000 |
| 2 | C2-C3-C4-C5 172°; C8-C9-C10-C11 -148°; C12-C13-O14-C15 0° | 0.003 |
| 3 | C2-C3-C4-C5 -49°; C8-C9-C10-C11 -137°; C12-C13-O14-C15 -1° | 0.106 |
| 4 | C2-C3-C4-C5 76°; C8-C9-C10-C11 -142°; C12-C13-O14-C15 -179° | 0.125 |
| 5 | C2-C3-C4-C5 77°; C8-C9-C10-C11 -141°; C12-C13-O14-C15 0° | 0.130 |

**C#CC[C@H]1COC(=O)[C@H]1C**

| conformer | shape | ΔE (eV) |
| --- | --- | --- |
| 1 | C2-C3-C4-C5 65° | 0.000 |
| 2 | C2-C3-C4-C5 -55° | 0.039 |
| 3 | C2-C3-C4-C5 179° | 0.040 |
| 4 | C2-C3-C4-C5 62° | 0.049 |
| 5 | C2-C3-C4-C5 -46° | 0.105 |

**C#CC[C@H]1COC(=O)[C@@H]1C**

| conformer | shape | ΔE (eV) |
| --- | --- | --- |
| 1 | C2-C3-C4-C5 -60° | 0.000 |
| 2 | C2-C3-C4-C5 61° | 0.014 |
| 3 | C2-C3-C4-C5 175° | 0.043 |
| 4 | C2-C3-C4-C5 66° | 0.047 |
| 5 | C2-C3-C4-C5 -178° | 0.054 |

**C#CC[C@H]1COC(=O)[C@H]1C#N**

| conformer | shape | ΔE (eV) |
| --- | --- | --- |
| 1 | C2-C3-C4-C5 66° | 0.000 |
| 2 | C2-C3-C4-C5 61° | 0.014 |
| 3 | C2-C3-C4-C5 180° | 0.017 |
| 4 | C2-C3-C4-C5 -56° | 0.043 |
| 5 | C2-C3-C4-C5 167° | 0.125 |